Acidities (computed, gas phase, 298.15 K, ±2 kJ/mol)

COC(=O)CC#CC(F)F

ion formed: atom; deprotonation enthalpy (kJ/mol)
- COC(=O)[CH-]C#CC(F)F: C; 1428

Cc1cc(CN)no1

- Cc1cc(C[NH-])no1: N; 1626

C#CCC1NC(=O)NC1=O

- C#CCC1NC(=O)[N-]C1=O: N; 1415
- C#CCC1[N-]C(=O)NC1=O: N; 1443
- C#CC[c-]1[nH]c(=O)[nH]c1=O: C; 1489
- [C-]#CCC1NC(=O)NC1=O: C; 1523

O=CC1CNC1

- O=C[C-]1CNC1: C; 1529
- O=CC1C[N-]C1: N; 1602

O=C(CCF)ON=CO

- O=C(CCF)ON=C[O-]: O; 1382
- O=C([CH-]CF)ON=CO: C; 1473

NC(C(=O)NCO)c1ccccc1

- NC(C(=O)[N-]CO)c1ccccc1: N; 1457
- N[C-](C(=O)NCO)c1ccccc1: C; 1472
- NC(C(=O)NC[O-])c1ccccc1: O; 1518
- [NH-]C(C(=O)NCO)c1ccccc1: N; 1550